## Computed reaction enthalpies from bond strengths (gas phase, 298.15 K, bond dissociation enthalpies in kJ/mol, machine-learned potential, ±2 kJ/mol)

Nc1ccnc(Cc2ccccc2)n1 + bromine, BrBr → BrCc1ccccc1 + Nc1ccnc(Br)n1
Broken: C-C in Nc1ccnc(Cc2ccccc2)n1 374.1, Br-Br in bromine, BrBr 192.5
Formed: C-Br in BrCc1ccccc1 244.8, C-Br in Nc1ccnc(Br)n1 325.8
ΔH = 566.6 - 570.6 = -4.0 kJ/mol

Nc1nccc(Br)n1 + chlorine, ClCl → Clc1nccc(Br)n1 + NCl
Broken: C-N in Nc1nccc(Br)n1 471.5, Cl-Cl in chlorine, ClCl 242.0
Formed: C-Cl in Clc1nccc(Br)n1 390.6, N-Cl in NCl 256.4
ΔH = 713.5 - 647.0 = 66.5 kJ/mol

Nc1nccc([N+](=O)[O-])n1 + bromine, BrBr → NBr + O=[N+]([O-])c1ccnc(Br)n1
Broken: N-C in Nc1nccc([N+](=O)[O-])n1 478.0, Br-Br in bromine, BrBr 192.5
Formed: N-Br in NBr 217.8, C-Br in O=[N+]([O-])c1ccnc(Br)n1 325.3
ΔH = 670.5 - 543.1 = 127.4 kJ/mol

O=C(O)c1ccnc(CO)n1 + chloromethane, CCl → ethanol, CCO + O=C(O)c1ccnc(Cl)n1
Broken: C-C in O=C(O)c1ccnc(CO)n1 421.5, C-Cl in chloromethane, CCl 349.7
Formed: C-C in ethanol, CCO 363.9, C-Cl in O=C(O)c1ccnc(Cl)n1 391.8
ΔH = 771.2 - 755.7 = 15.5 kJ/mol